**Enthalpies of homolysis, calculated (isolated molecules, 298.15 K, ±0.6 kcal/mol)**

**CC(C)(C)c1ccc2nc(S)[nH]c2c1**

{"bond": "C-C", "radicals_formed": "[CH3] (methyl radical) + C[C](C)c1ccc2nc(S)[nH]c2c1", "enthalpy_of_homolysis_kcal_per_mol": 75.6}
{"bond": "C-C", "radicals_formed": "C[C](C)C (tert-butyl radical) + Sc1nc2cc[c]cc2[nH]1", "enthalpy_of_homolysis_kcal_per_mol": 98.6}
{"bond": "C-S", "radicals_formed": "CC(C)(C)c1ccc2n[c][nH]c2c1 + [SH] (sulfanyl radical)", "enthalpy_of_homolysis_kcal_per_mol": 91.7}
{"bond": "C-H", "radicals_formed": "[CH2]C(C)(C)c1ccc2nc(S)[nH]c2c1 + [H] (hydrogen atom)", "enthalpy_of_homolysis_kcal_per_mol": 102.2}
{"bond": "C-H", "radicals_formed": "CC(C)(C)c1[c]cc2nc(S)[nH]c2c1 + [H] (hydrogen atom)", "enthalpy_of_homolysis_kcal_per_mol": 111.7}
{"bond": "C-H", "radicals_formed": "CC(C)(C)c1c[c]c2nc(S)[nH]c2c1 + [H] (hydrogen atom)", "enthalpy_of_homolysis_kcal_per_mol": 114.3}
{"bond": "S-H", "radicals_formed": "CC(C)(C)c1ccc2nc([S])[nH]c2c1 + [H] (hydrogen atom)", "enthalpy_of_homolysis_kcal_per_mol": 77.9}
{"bond": "N-H", "radicals_formed": "CC(C)(C)c1ccc2c(c1)[N]C(S)=N2 + [H] (hydrogen atom)", "enthalpy_of_homolysis_kcal_per_mol": 92.1}
{"bond": "C-H", "radicals_formed": "CC(C)(C)c1[c]c2[nH]c(S)nc2cc1 + [H] (hydrogen atom)", "enthalpy_of_homolysis_kcal_per_mol": 112.3}

**CC(C)(C)c1ccc2nc([N+](=O)[O-])[nH]c2c1**

{"bond": "C-C", "radicals_formed": "[CH3] (methyl radical) + C[C](C)c1ccc2nc([N+](=O)[O-])[nH]c2c1", "enthalpy_of_homolysis_kcal_per_mol": 75.2}
{"bond": "C-C", "radicals_formed": "C[C](C)C (tert-butyl radical) + O=[N+]([O-])c1nc2cc[c]cc2[nH]1", "enthalpy_of_homolysis_kcal_per_mol": 99.3}
{"bond": "C-H", "radicals_formed": "[CH2]C(C)(C)c1ccc2nc([N+](=O)[O-])[nH]c2c1 + [H] (hydrogen atom)", "enthalpy_of_homolysis_kcal_per_mol": 102.2}
{"bond": "C-H", "radicals_formed": "CC(C)(C)c1[c]cc2nc([N+](=O)[O-])[nH]c2c1 + [H] (hydrogen atom)", "enthalpy_of_homolysis_kcal_per_mol": 111.9}
{"bond": "C-H", "radicals_formed": "CC(C)(C)c1c[c]c2nc([N+](=O)[O-])[nH]c2c1 + [H] (hydrogen atom)", "enthalpy_of_homolysis_kcal_per_mol": 114.9}
{"bond": "N-H", "radicals_formed": "CC(C)(C)c1ccc2c(c1)[N]C([N+](=O)[O-])=N2 + [H] (hydrogen atom)", "enthalpy_of_homolysis_kcal_per_mol": 102.9}
{"bond": "C-H", "radicals_formed": "CC(C)(C)c1[c]c2[nH]c([N+](=O)[O-])nc2cc1 + [H] (hydrogen atom)", "enthalpy_of_homolysis_kcal_per_mol": 113.0}
{"bond": "C-N", "radicals_formed": "CC(C)(C)c1ccc2n[c][nH]c2c1 + O=[N+][O-]", "enthalpy_of_homolysis_kcal_per_mol": 72.3}

**CC(C)(C)c1ccc2nc[nH]c2c1**

{"bond": "C-C", "radicals_formed": "[CH3] (methyl radical) + C[C](C)c1ccc2nc[nH]c2c1", "enthalpy_of_homolysis_kcal_per_mol": 75.7}
{"bond": "C-C", "radicals_formed": "C[C](C)C (tert-butyl radical) + [c]1ccc2nc[nH]c2c1", "enthalpy_of_homolysis_kcal_per_mol": 98.5}
{"bond": "C-H", "radicals_formed": "[CH2]C(C)(C)c1ccc2nc[nH]c2c1 + [H] (hydrogen atom)", "enthalpy_of_homolysis_kcal_per_mol": 102.0}
{"bond": "C-H", "radicals_formed": "CC(C)(C)c1[c]cc2nc[nH]c2c1 + [H] (hydrogen atom)", "enthalpy_of_homolysis_kcal_per_mol": 111.6}
{"bond": "C-H", "radicals_formed": "CC(C)(C)c1c[c]c2nc[nH]c2c1 + [H] (hydrogen atom)", "enthalpy_of_homolysis_kcal_per_mol": 114.2}
{"bond": "C-H", "radicals_formed": "CC(C)(C)c1ccc2n[c][nH]c2c1 + [H] (hydrogen atom)", "enthalpy_of_homolysis_kcal_per_mol": 115.7}
{"bond": "N-H", "radicals_formed": "CC(C)(C)c1ccc2c(c1)[N]C=N2 + [H] (hydrogen atom)", "enthalpy_of_homolysis_kcal_per_mol": 98.6}
{"bond": "C-H", "radicals_formed": "CC(C)(C)c1[c]c2[nH]cnc2cc1 + [H] (hydrogen atom)", "enthalpy_of_homolysis_kcal_per_mol": 112.1}

**CC(C)(C)c1nc2ccc(C#N)cc2[nH]1**

{"bond": "C-C", "radicals_formed": "[CH3] (methyl radical) + C[C](C)c1nc2ccc(C#N)cc2[nH]1", "enthalpy_of_homolysis_kcal_per_mol": 75.2}
{"bond": "C-C", "radicals_formed": "C[C](C)C (tert-butyl radical) + N#Cc1ccc2n[c][nH]c2c1", "enthalpy_of_homolysis_kcal_per_mol": 107.3}
{"bond": "C-C", "radicals_formed": "CC(C)(C)c1nc2cc[c]cc2[nH]1 + [C]#N", "enthalpy_of_homolysis_kcal_per_mol": 135.1}
{"bond": "C-H", "radicals_formed": "[CH2]C(C)(C)c1nc2ccc(C#N)cc2[nH]1 + [H] (hydrogen atom)", "enthalpy_of_homolysis_kcal_per_mol": 101.8}
{"bond": "C-H", "radicals_formed": "CC(C)(C)c1nc2[c]cc(C#N)cc2[nH]1 + [H] (hydrogen atom)", "enthalpy_of_homolysis_kcal_per_mol": 115.1}
{"bond": "C-H", "radicals_formed": "CC(C)(C)c1nc2c[c]c(C#N)cc2[nH]1 + [H] (hydrogen atom)", "enthalpy_of_homolysis_kcal_per_mol": 114.8}
{"bond": "C-H", "radicals_formed": "CC(C)(C)c1nc2ccc(C#N)[c]c2[nH]1 + [H] (hydrogen atom)", "enthalpy_of_homolysis_kcal_per_mol": 115.0}
{"bond": "N-H", "radicals_formed": "CC(C)(C)C1=Nc2ccc(C#N)cc2[N]1 + [H] (hydrogen atom)", "enthalpy_of_homolysis_kcal_per_mol": 100.7}